**Electron affinities of radicals (computed, gas phase, 298.15 K, ±2 kJ/mol)**

radical                      anion                         electron affinity (kJ/mol)
CC(=O)[CH]NC(=O)OCC(C)(C)C   CC(=O)[CH-]NC(=O)OCC(C)(C)C   168
CC(=O)CNC(=O)O[CH]C(=O)O     CC(=O)CNC(=O)O[CH-]C(=O)O     183
CC(=O)[CH]NC(=O)OCBr         CC(=O)[CH-]NC(=O)OCBr         192
[CH2]C(=O)CNC(=O)OCC(C)(C)C  [CH2-]C(=O)CNC(=O)OCC(C)(C)C  226
[CH2]C(=O)CNC(=O)OCBr        [CH2-]C(=O)CNC(=O)OCBr        255
[CH2]C(=O)CNC(=O)OCC(=O)O    [CH2-]C(=O)CNC(=O)OCC(=O)O    264
CC(=O)C[N]C(=O)OCC(C)(C)C    CC(=O)C[N-]C(=O)OCC(C)(C)C    301
CC(=O)C[N]C(=O)OCBr          CC(=O)C[N-]C(=O)OCBr          333
C=CCOC(=O)[N]C[N+](=O)[O-]   C=CCOC(=O)[N-]C[N+](=O)[O-]   346
CC(=O)C[N]C(=O)OCC(=O)O      CC(=O)C[N-]C(=O)OCC(=O)O      346
CC(=O)CNC(=O)OCC([O])=O      CC(=O)CNC(=O)OCC(=O)[O-]      392